Calculated conformers (isolated molecules, atoms numbered as in the SMILES, hydrogens last, machine-learned potential, ±0.1 kcal/mol):

**CP(C)C/C=C/Oc1ccccc1**

conformer: shape | relative energy (kcal/mol)
1: C1-P2-C4-C5 176°; P2-C4-C5-C6 -111°; C5-C6-O7-C8 147°; C6-O7-C8-C9 -25° | 0.00
2: C1-P2-C4-C5 -47°; P2-C4-C5-C6 -106°; C5-C6-O7-C8 147°; C6-O7-C8-C9 -27° | 0.18
3: C1-P2-C4-C5 -44°; P2-C4-C5-C6 -103°; C5-C6-O7-C8 148°; C6-O7-C8-C9 -25° | 0.19
4: C1-P2-C4-C5 46°; P2-C4-C5-C6 107°; C5-C6-O7-C8 5°; C6-O7-C8-C9 85° | 0.69

**C[C@](CF)(CC(=O)Oc1n[nH]cc1C=O)[C@H]1CCNCO1**

1: C1-C2-C3-F4 168°; C1-C2-C5-C6 155°; C2-C5-C6-O7 -88°; C5-C6-O8-C9 28°; C6-O8-C9-N10 47°; C2 on C16 equatorial | 0.00
2: C1-C2-C3-F4 62°; C1-C2-C5-C6 66°; C2-C5-C6-O7 87°; C5-C6-O8-C9 -180°; C6-O8-C9-N10 115° | 0.76
3: C1-C2-C3-F4 179°; C1-C2-C5-C6 59°; C2-C5-C6-O7 4°; C5-C6-O8-C9 -180°; C6-O8-C9-N10 -115° | 0.88
4: C1-C2-C3-F4 -167°; C1-C2-C5-C6 -57°; C2-C5-C6-O7 -75°; C5-C6-O8-C9 -175°; C6-O8-C9-N10 116° | 1.13
5: C1-C2-C3-F4 -54°; C1-C2-C5-C6 -170°; C2-C5-C6-O7 -35°; C5-C6-O8-C9 -178°; C6-O8-C9-N10 120°; C2 on C16 axial | 1.35

**CC(C)N1CCO[C@H](CN)C1**

1: C1-C2-N4-C5 -163°; O7-C8-C9-N10 58°; C8-C9-N10-H26 -53°; C2 on N4 equatorial; C9 on C8 equatorial | 0.00
2: C1-C2-N4-C5 -60°; O7-C8-C9-N10 58°; C8-C9-N10-H26 -53°; C2 on N4 equatorial; C9 on C8 equatorial | 0.02
3: C1-C2-N4-C5 -58°; O7-C8-C9-N10 63°; C8-C9-N10-H26 -176°; C2 on N4 equatorial; C9 on C8 equatorial | 0.09
4: C1-C2-N4-C5 -163°; O7-C8-C9-N10 -63°; C8-C9-N10-H26 60°; C2 on N4 equatorial; C9 on C8 equatorial | 0.46
5: C1-C2-N4-C5 -162°; O7-C8-C9-N10 -56°; C8-C9-N10-H26 -64°; C2 on N4 equatorial; C9 on C8 equatorial | 0.81

**CNc1cc(C#C/N=C/[C@H]2CC[C@@H](C)CCSC2)cc2c1NCC2**

1: C1-N2-C3-C4 -10°; N8-C9-C10-C11 107° | 0.00
2: C1-N2-C3-C4 -11°; N8-C9-C10-C11 -121° | 0.95
3: C1-N2-C3-C4 -10°; N8-C9-C10-C11 123° | 1.04
4: C1-N2-C3-C4 -113°; N8-C9-C10-C11 -119° | 2.45
5: C1-N2-C3-C4 11°; N8-C9-C10-C11 121° | 3.09

**CNc1cc(C#C/N=C\[C@H]2CC[C@H](C)CCSC2)cc2c1NCC2**

1: C1-N2-C3-C4 10°; N8-C9-C10-C11 160° | 0.00
2: C1-N2-C3-C4 10°; N8-C9-C10-C11 -92° | 0.14
3: C1-N2-C3-C4 11°; N8-C9-C10-C11 77° | 0.18
4: C1-N2-C3-C4 -11°; N8-C9-C10-C11 156° | 0.77
5: C1-N2-C3-C4 16°; N8-C9-C10-C11 -73° | 2.36

**CNc1cc(C#C/N=C\[C@H]2CC[C@@H](C)CCSC2)cc2c1NCC2**

1: C1-N2-C3-C4 -11°; N8-C9-C10-C11 156° | 0.00
2: C1-N2-C3-C4 17°; N8-C9-C10-C11 156° | 0.70
3: C1-N2-C3-C4 -16°; N8-C9-C10-C11 158° | 2.14
4: C1-N2-C3-C4 -20°; N8-C9-C10-C11 142° | 2.26
5: C1-N2-C3-C4 17°; N8-C9-C10-C11 -67° | 3.30